Conformers (calculated, isolated molecules, atoms numbered as in the SMILES, hydrogens last, ±0.1 kcal/mol):

**CC[C@]12CC[C@@H]1C[C@@H]2NO**

conformer: shape | ΔE (kcal/mol)
1: C1-C2-C3-C4 -80°; C7-C8-N9-O10 163°; C8-N9-O10-H25 125° | 0.00
2: C1-C2-C3-C4 -81°; C7-C8-N9-O10 63°; C8-N9-O10-H25 124° | 0.29

**CC[C@]12CC[C@H]1CNCC[C@@H]2C#Cc1cc(F)ns1**

1: C1-C2-C3-C4 -72° | 0.00
2: C1-C2-C3-C4 -73° | 0.34
3: C1-C2-C3-C4 49° | 0.50
4: C1-C2-C3-C4 49° | 1.24
5: C1-C2-C3-C4 48° | 1.27

**CC[C@]12CC[C@@H]1CNCC[C@H]2C#Cc1cc(F)ns1**

1: C1-C2-C3-C4 -79° | 0.00
2: C1-C2-C3-C4 -78° | 0.05
3: C1-C2-C3-C4 43° | 2.29
4: C1-C2-C3-C4 43° | 2.33
5: C1-C2-C3-C4 -68° | 3.58

**CC[C@]12CC[C@@H]1CNCC[C@@H]2C#Cc1cc(F)ns1**

1: C1-C2-C3-C4 -74° | 0.00
2: C1-C2-C3-C4 179° | 2.39
3: C1-C2-C3-C4 -73° | 4.57
4: C1-C2-C3-C4 -50° | 4.84
5: C1-C2-C3-C4 49° | 5.44